Dissociation curves (calculated, isolated molecules, molecules kept rigid in the shapes that they have in contact, zero with the same shapes far apart, from a machine-learned potential, ±0.004 eV)

ClCCCBr and COC, Br···H:

distance (Å): interaction energy (eV)
2.69: -0.119
2.89: -0.199
3.09: -0.217
3.29: -0.206
3.49: -0.185
3.79: -0.148
4.09: -0.116
4.59: -0.077
5.09: -0.052
6.09: -0.026
7.09: -0.015
9.09: -0.006

C[C@@H](F)[C@@H]1CO1 and c1ccsc1, C···S:

3.24: -0.082
3.44: -0.155
3.64: -0.172
3.84: -0.162
4.04: -0.142
4.34: -0.110
4.64: -0.083
5.14: -0.051
5.64: -0.032
6.64: -0.014
7.64: -0.007
9.64: -0.002

C=C/C=C/CO and Br, O···Br:

2.90: -0.088
3.10: -0.210
3.30: -0.236
3.50: -0.222
3.70: -0.192
4.00: -0.145
4.30: -0.107
4.80: -0.064
5.30: -0.040
6.30: -0.018
7.30: -0.010
9.30: -0.004

CC=C=CCO and CN, H···N:

1.50: -0.144
1.70: -0.356
1.90: -0.403
2.10: -0.378
2.30: -0.328
2.60: -0.247
2.90: -0.180
3.40: -0.111
3.90: -0.078
4.90: -0.046
5.90: -0.023
7.90: -0.007

FC[C@@H]1CO1 and c1cc[nH]c1, C···C:

2.98: -0.151
3.18: -0.255
3.38: -0.279
3.58: -0.265
3.78: -0.235
4.08: -0.185
4.38: -0.141
4.88: -0.090
5.38: -0.058
6.38: -0.027
7.38: -0.014
9.38: -0.005

CO/C=C/CN and C#C, N···H:

1.85: -0.100
2.05: -0.186
2.25: -0.206
2.45: -0.195
2.65: -0.173
2.95: -0.135
3.25: -0.102
3.75: -0.063
4.25: -0.039
5.25: -0.017
6.25: -0.008
8.25: -0.002